**Proton affinities of C=CCOCC, calculated (isolated molecules, 298.15 K, ±0.4 kcal/mol)**

ion formed: atom; proton affinity (kcal/mol)
- C=CC[OH+]CC: O; 198.1